Calculated enthalpies of homolysis (gas phase, 298.15 K, ±0.02 eV)

COC(=O)c1cccc(Br)c1:

bond,radicals formed,enthalpy of homolysis (eV)
C-Br,COC(=O)c1c[c]ccc1 + [Br],3.551
C-O,[CH3] + [O]C(=O)c1cccc(Br)c1,3.831
C-H,[CH2]OC(=O)c1cccc(Br)c1 + [H],4.310
C-O,C[O] + O=[C]c1cccc(Br)c1,4.380
C-C,CO[C]=O + Brc1c[c]ccc1,4.655
C-H,COC(=O)c1c[c]cc(Br)c1 + [H],4.906
C-H,COC(=O)c1cc[c]c(Br)c1 + [H],4.951
C-H,COC(=O)c1[c]ccc(Br)c1 + [H],4.964
C-H,COC(=O)c1[c]c(Br)ccc1 + [H],4.987

C=CC=CSC(C=C)C(=O)O:

bond,radicals formed,enthalpy of homolysis (eV)
C-S,C=CC=C[S] + C=C[CH]C(=O)O,1.871
C-C,C=C[CH]SC=CC=C + O=[C]O,3.108
C-H,C=CC=CS[C](C=C)C(=O)O + [H],3.382
C-C,C=CC=CS[CH]C(=O)O + [CH]=C,3.680
C-S,[CH]=CC=C + C=CC([S])C(=O)O,3.830
C-H,C=[C]C=CSC(C=C)C(=O)O + [H],4.359
C-H,C=C[C]=CSC(C=C)C(=O)O + [H],4.463
C-H,C=CC=[C]SC(C=C)C(=O)O + [H],4.535
O-H,C=CC=CSC(C=C)C([O])=O + [H],4.582
C-H,C=[C]C(SC=CC=C)C(=O)O + [H],4.690
C-O,C=CC=CSC([C]=O)C=C + [OH],4.714
C-H,[CH]=CC=CSC(C=C)C(=O)O + [H],4.855
C-H,[CH]=CC(SC=CC=C)C(=O)O + [H],4.857
C-C,[CH]=C + [CH]=CSC(C=C)C(=O)O,5.052